## Computed geometry (gas phase, Å, at the energy minimum)

16
C5H7BrOSSi
C 1.422 -0.304 0.838
C 2.273 -1.080 0.009
Br -3.072 0.834 -1.820
C 0.583 0.512 0.126
H -0.129 1.890 1.575
H 1.422 -0.342 1.917
O -1.676 0.720 1.015
H 3.008 -1.779 0.376
C 2.062 -0.838 -1.321
C -0.479 1.415 0.661
H -0.722 2.195 -0.062
H 2.567 -1.277 -2.164
H -1.796 -1.446 -0.386
Si -2.534 -0.249 0.037
S 0.836 0.325 -1.564
H -3.763 -0.574 0.762

Structure: Br[SiH2]OCc1cccs1